Reaction enthalpies from bond strengths (computed, isolated molecules, 298.15 K, bond dissociation enthalpies in kcal/mol, ±0.5 kcal/mol)

CC(C)C(O)CC=O + F → CC(C)C(O)F + CC=O: ΔH 3.5 kcal/mol
  broken: C-C in CC(C)C(O)CC=O 81.4, F-H in F 136.3
  formed: C-F in CC(C)C(O)F 118.9, C-H in CC=O 95.3

COC(O)CC=O + C → CCC(O)OC + C=O: ΔH 10.8 kcal/mol
  broken: C-C in COC(O)CC=O 85.3, C-H in C 104.7
  formed: C-C in CCC(O)OC 91.1, C-H in C=O 88.1